## Reaction energies, calculated (isolated molecules, 298.15 K, machine-learned potential, ±0.7 kcal/mol)

reaction: reaction enthalpy (kcal/mol)
CC(=O)Oc1nc(Br)co1 + ClCl -> CC(=O)Oc1nc(Br)c(Cl)o1 + Cl: -24.6
CC(=O)Oc1nc(Br)co1 + ClCl -> O=C(CCl)Oc1nc(Br)co1 + Cl: -21.5
CC(=O)Oc1nc(Br)co1 + C -> CC + O=COc1nc(Br)co1: 11.0
CC(=O)Oc1nc(Br)co1 + Cl -> CC(=O)Oc1nc(Cl)co1 + Br: 0.9
CC(=O)Oc1nc(Br)co1 + O[N+](=O)[O-] -> CC(=O)Oc1nc(Br)c([N+](=O)[O-])o1 + O: -20.0
CC(=O)Oc1nc(Br)co1 + O -> CC(=O)O + Oc1nc(Br)co1: -6.8
CC(=O)Oc1nc(C#N)co1 + ClCl -> N#Cc1coc(OC(=O)CCl)n1 + Cl: -21.2
CC(=O)Oc1nc(C#N)co1 + O[N+](=O)[O-] -> CC(=O)Oc1nc(C#N)c([N+](=O)[O-])o1 + O: -17.5
CC(=O)Oc1nc(C#N)co1 + ClCl -> CC(=O)Oc1nc(C#N)c(Cl)o1 + Cl: -24.2
CC(=O)Oc1nc(C#N)co1 + C -> C#N + CC(=O)Oc1nc(C)co1: 3.3
CC(=O)Oc1nc(C#N)co1 + O -> CC(=O)Oc1nc(C(N)=O)co1: -24.0
CC(=O)Oc1nc(C#N)co1 + O -> CC(=O)O + N#Cc1coc(O)n1: -7.0
CC(=O)Oc1nc(C#N)co1 + C -> CC + N#Cc1coc(OC=O)n1: 11.5
CC(=O)Oc1nc(C(=O)O)co1 + C -> CC + O=COc1nc(C(=O)O)co1: 11.6
CC(=O)Oc1nc(C(=O)O)co1 + CO -> COC(=O)c1coc(OC(C)=O)n1 + O: -4.6
CC(=O)Oc1nc(C(=O)O)co1 -> CC(=O)Oc1ncco1 + O=C=O: -5.9
CC(=O)Oc1nc(C(=O)O)co1 + O -> CC(=O)O + O=C(O)c1coc(O)n1: -6.5
CC(=O)Oc1nc(C(=O)O)co1 + CN -> CNC(=O)c1coc(OC(C)=O)n1 + O: -10.9
CC(=O)Oc1nc(C(=O)O)co1 + ClCl -> CC(=O)Oc1nc(C(=O)O)c(Cl)o1 + Cl: -23.8
CC(=O)Oc1nc(C(=O)O)co1 + O[N+](=O)[O-] -> CC(=O)Oc1nc(C(=O)O)c([N+](=O)[O-])o1 + O: -15.6
CC(=O)Oc1nc(C(=O)O)co1 + ClCl -> O=C(CCl)Oc1nc(C(=O)O)co1 + Cl: -20.9
CC(=O)Oc1nc(C(C)(C)C)co1 + O[N+](=O)[O-] -> CC(=O)Oc1nc(C(C)(C)C)c([N+](=O)[O-])o1 + O: -20.6
CC(=O)Oc1nc(C(C)(C)C)co1 + O -> CC(=O)O + CC(C)(C)c1coc(O)n1: -6.4
CC(=O)Oc1nc(C(C)(C)C)co1 + ClCl -> CC(=O)Oc1nc(C(C)(C)C)c(Cl)o1 + Cl: -23.4
CC(=O)Oc1nc(C(C)(C)C)co1 + ClCl -> CC(C)(C)c1coc(OC(=O)CCl)n1 + Cl: -21.9
CC(=O)Oc1nc(C(C)(C)C)co1 + C -> CC + CC(=O)Oc1nc(C(C)C)co1: 5.4
CC(=O)Oc1nc(C(C)(C)C)co1 + ClCl -> CC(=O)Oc1nc(C(C)(C)CCl)co1 + Cl: -28.5